**Calculated conformers (gas phase, atoms numbered as in the SMILES, hydrogens last, from a machine-learned potential, ±0.4 kJ/mol)**

**CS(=O)(=O)[C@]1(CCN)CCS[C@@H]2CC[C@H]21**

conformer: shape | relative energy (kJ/mol)
1: C1-S2-C5-C6 -166°; S2-C5-C6-C7 -46°; C5-C6-C7-N8 -59°; C6-C7-N8-H23 -154°; S2 on C5 equatorial; C6 on C5 axial; C13 on C12 equatorial; C14 on C15 equatorial; hydrogen bond N8-H···O4 2.28 Å | 0.0
2: C1-S2-C5-C6 -49°; S2-C5-C6-C7 -58°; C5-C6-C7-N8 -169°; C6-C7-N8-H23 -67°; S2 on C5 equatorial; C6 on C5 axial; C13 on C12 equatorial; C14 on C15 equatorial | 4.0
3: C1-S2-C5-C6 -49°; S2-C5-C6-C7 -58°; C5-C6-C7-N8 -174°; C6-C7-N8-H23 -60°; S2 on C5 equatorial; C6 on C5 axial; C13 on C12 equatorial; C14 on C15 equatorial | 6.5
4: C1-S2-C5-C6 54°; S2-C5-C6-C7 51°; C5-C6-C7-N8 -88°; C6-C7-N8-H23 -146°; hydrogen bond N8-H···O4 2.20 Å | 6.6
5: C1-S2-C5-C6 -52°; S2-C5-C6-C7 -65°; C5-C6-C7-N8 88°; C6-C7-N8-H23 -65°; S2 on C5 equatorial; C6 on C5 axial; C13 on C12 equatorial; C14 on C15 equatorial; hydrogen bond N8-H···O4 2.12 Å | 8.7

**CS(=O)(=O)[C@]1(CCO)[C@H]2OC[C@H]3CCCC[C@H]3CC[C@@H]2N[C@H]1C=O**

1: C1-S2-C5-C6 -56°; S2-C5-C6-C7 -171°; C5-C6-C7-O8 -176°; C6-C7-O8-H32 -69°; N21-C22-C23-O24 -171°; C11 on C12 axial; C18 on C17 equatorial | 0.0
2: C1-S2-C5-C6 -51°; S2-C5-C6-C7 -172°; C5-C6-C7-O8 -63°; C6-C7-O8-H32 75°; N21-C22-C23-O24 176°; C11 on C12 equatorial; C18 on C17 axial; hydrogen bond O8-H···N21 1.98 Å | 0.9
3: C1-S2-C5-C6 -78°; S2-C5-C6-C7 55°; C5-C6-C7-O8 47°; C6-C7-O8-H32 49°; N21-C22-C23-O24 -178°; C11 on C12 equatorial; C18 on C17 axial; hydrogen bond O8-H···O24 1.87 Å; hydrogen bond N21-H···O4 2.29 Å | 2.3
4: C1-S2-C5-C6 63°; S2-C5-C6-C7 -178°; C5-C6-C7-O8 -142°; C6-C7-O8-H32 63°; N21-C22-C23-O24 -177°; C11 on C12 equatorial; C18 on C17 axial; hydrogen bond O8-H···O24 2.19 Å | 13.0
5: C1-S2-C5-C6 59°; S2-C5-C6-C7 66°; C5-C6-C7-O8 146°; C6-C7-O8-H32 -64°; N21-C22-C23-O24 106°; C11 on C12 equatorial; C18 on C17 axial | 17.3